Calculated conformers (isolated molecules, atoms numbered as in the SMILES, hydrogens last, ±0.4 kJ/mol):

**COCC1C=CC=C1**

conformer	shape	relative energy (kJ/mol)
1	C1-O2-C3-C4 177°; O2-C3-C4-C5 -65°	0.0
2	C1-O2-C3-C4 -80°; O2-C3-C4-C5 -62°	4.7
3	C1-O2-C3-C4 105°; O2-C3-C4-C5 -64°	7.9
4	C1-O2-C3-C4 180°; O2-C3-C4-C5 -59°	8.3
5	C1-O2-C3-C4 -76°; O2-C3-C4-C5 74°	11.7

**ClCC1C=CC=C1**

conformer	shape	relative energy (kJ/mol)
1	Cl1-C2-C3-C4 -178°	0.0
2	Cl1-C2-C3-C4 -60°	5.6

**FCC1C=CC=C1**

conformer	shape	relative energy (kJ/mol)
1	F1-C2-C3-C4 -180°	0.0
2	F1-C2-C3-C4 -59°	7.0

**NC(=O)C1C=CC=C1**

conformer	shape	relative energy (kJ/mol)
1	H9-N1-C2-O3 171°; N1-C2-C4-C5 92°	0.0
2	H9-N1-C2-O3 11°; N1-C2-C4-C5 65°	11.1

**O=C(O)CC1C=CC=C1**

conformer	shape	relative energy (kJ/mol)
1	O1-C2-O3-H10 0°; O1-C2-C4-C5 7°; C2-C4-C5-C6 -177°	0.0
2	O1-C2-O3-H10 0°; O1-C2-C4-C5 117°; C2-C4-C5-C6 -63°	4.5
3	O1-C2-O3-H10 -2°; O1-C2-C4-C5 87°; C2-C4-C5-C6 -57°	8.6
4	O1-C2-O3-H10 -175°; O1-C2-C4-C5 143°; C2-C4-C5-C6 -51°	17.3
5	O1-C2-O3-H10 -179°; O1-C2-C4-C5 11°; C2-C4-C5-C6 67°	19.8

**OB(O)C1C=CC=C1**

conformer	shape	relative energy (kJ/mol)
1	H9-O1-B2-O3 -1°; O1-B2-O3-H10 180°; O1-B2-C4-C5 -101°	0.0
2	H9-O1-B2-O3 2°; O1-B2-O3-H10 -180°; O1-B2-C4-C5 111°	12.2